Deprotonation enthalpies (calculated, isolated molecules, 298.15 K, ±0.02 eV):

COC1CC(C(=O)O)C(=O)O1

| ion formed | atom | deprotonation enthalpy (eV) |
| --- | --- | --- |
| COC1C[C-](C(=O)O)C(=O)O1 | C | 14.413 |
| COC1CC(C(=O)[O-])C(=O)O1 | O | 14.465 |

COC1CC(C(=O)O)OC1=O

| ion formed | atom | deprotonation enthalpy (eV) |
| --- | --- | --- |
| COC1CC(C(=O)[O-])OC1=O | O | 14.235 |
| CO[C-]1CC(C(=O)O)OC1=O | C | 15.336 |
| COC1C[C-](C(=O)O)OC1=O | C | 15.515 |

COC1CC(C(C)(C)C)C(=O)O1

| ion formed | atom | deprotonation enthalpy (eV) |
| --- | --- | --- |
| COC1C[C-](C(C)(C)C)C(=O)O1 | C | 15.808 |

COC1CC(C(C)(C)C)OC1=O

| ion formed | atom | deprotonation enthalpy (eV) |
| --- | --- | --- |
| CO[C-]1CC(C(C)(C)C)OC1=O | C | 15.984 |